Geometry (computed, isolated molecules, Å, at the energy minimum)

26
C9H9N5O3
C 2.909 0.173 2.538
N -3.638 -1.613 -0.825
C 3.627 -0.944 2.100
C -1.229 1.163 -1.239
O 0.832 2.010 -0.481
C 1.371 -0.300 0.791
C 0.030 1.113 -0.528
N -2.769 2.195 -2.499
H -1.044 3.135 -1.977
C -2.272 0.259 -1.423
H -1.762 -1.257 -0.200
C 1.751 0.498 1.865
N 3.267 -1.709 1.086
O 0.183 -0.092 0.094
H 3.266 0.749 3.377
H -4.295 -0.906 -0.507
H 1.155 1.351 2.153
H -4.153 0.631 -2.591
C -3.203 0.964 -2.214
H 5.111 -2.051 2.314
O 4.762 -1.267 2.753
H -3.953 -1.951 -1.724
C 2.143 -1.383 0.433
H 1.853 -2.010 -0.399
N -1.589 2.293 -1.910
N -2.353 -1.051 -0.988
SMILES: NNc1cn[nH]c1C(=O)Oc1ccc(O)nc1